Reaction enthalpies from bond strengths (computed, isolated molecules, 298.15 K, bond dissociation enthalpies in kJ/mol, machine-learned potential, ±1.8 kJ/mol)

CC(CO)=NO + F → CF + OCC=NO
Broken: C-C in CC(CO)=NO 417, F-H in F 570
Formed: C-F in CF 461, C-H in OCC=NO 442
ΔH = 987 - 903 = 84 kJ/mol

CC(CP(C)C)=NO + OO → O + CC(=NO)C(O)P(C)C
Broken: H-C in CC(CP(C)C)=NO 364, O-O in OO 210
Formed: H-O in O 496, C-O in CC(=NO)C(O)P(C)C 340
ΔH = 574 - 836 = -262 kJ/mol

CC(Cl)=NO + ClCl → ON=C(Cl)CCl + Cl
Broken: C-H in CC(Cl)=NO 381, Cl-Cl in ClCl 242
Formed: C-Cl in ON=C(Cl)CCl 292, H-Cl in Cl 431
ΔH = 623 - 723 = -100 kJ/mol